# Calculated enthalpies of isomers (gas phase, 298.15 K, machine-learned potential, ±1.2 kJ/mol)

## C7H15OP

isomer: ΔH relative to the lowest isomer listed (kJ/mol)
- COC/C=C(/C)P(C)C: 0.0
- COC/C=C(\C)P(C)C: 1.9

## C11H14F2N2O2

- ON[C@]1(C(F)F)C[C@@H](Oc2ccccc2)CN1: 0.0
- ON[C@]1(C(F)F)C[C@H](Oc2ccccc2)CN1: 7.3

## C13H17NO

- CC(C)CC(=O)/C=C/c1ccc(N)cc1: 0.0
- CC(C)CC(=O)/C=C\c1ccc(N)cc1: 18.0

## C17H23F2NO2

- O/C=C/[C@H]1CC[C@H](CCO)[C@@H](C(F)F)[C@@H]1/C=C\n1cccc1: 0.0
- O/C=C/[C@H]1CC[C@H](CCO)[C@H](C(F)F)[C@H]1/C=C/n1cccc1: 6.0
- O/C=C/[C@H]1CC[C@H](CCO)[C@@H](C(F)F)[C@@H]1/C=C/n1cccc1: 8.0
- O/C=C/[C@H]1CC[C@H](CCO)[C@H](C(F)F)[C@@H]1/C=C/n1cccc1: 11.1

## C8H14BF3N6O3

- N[C@H]1C[C@@H](B(O)O)[C@@H]([C@H](N)c2nn[nH]c2OC(F)(F)F)N1: 0.0
- N[C@H]1C[C@@H](B(O)O)[C@H]([C@H](N)c2nn[nH]c2OC(F)(F)F)N1: 22.0
- N[C@H]1C[C@H](B(O)O)[C@H]([C@@H](N)c2nn[nH]c2OC(F)(F)F)N1: 31.9
- N[C@H]1C[C@H](B(O)O)[C@H]([C@H](N)c2nn[nH]c2OC(F)(F)F)N1: 44.7

## C15H21N3O2

- O=C(N[C@H]1C[C@]23CCCC[C@@H]2CNC[C@H]13)c1ccno1: 0.0
- O=C(N[C@H]1C[C@]23CCCC[C@H]2CNC[C@H]13)c1ccno1: 7.7
- O=C(N[C@H]1C[C@]23CCCC[C@H]2CNC[C@@H]13)c1ccno1: 57.4
- O=C(N[C@H]1C[C@]23CCCC[C@@H]2CNC[C@@H]13)c1ccno1: 142.4